## Reaction thermochemistry, computed (gas phase, 298.15 K, ±0.5 to 1.3 kcal/mol)

reaction	type	heat of reaction (kcal/mol)	ΔG (kcal/mol)
C=CCC1NC(=O)C1c1ccc(Cl)cc1 + O[N+](=O)[O-] (nitric acid) = C=CCC1NC(=O)C1c1ccc(Cl)cc1[N+](=O)[O-] + O (water)	nitration of the aromatic ring with nitric acid	-28.2	-26.1
C=CCC1NC(=O)C1c1ccc(Cl)cc1 + BrBr (bromine) = O=C1NC(CC(Br)CBr)C1c1ccc(Cl)cc1	addition of bromine to the C=C bond	-29.7	-17.0
C=CCC1NC(=O)C1c1ccc(Cl)cc1 + ClCl (chlorine) = C=CCC1NC(=O)C1c1ccc(Cl)c(Cl)c1 + Cl (hydrogen chloride)	chlorination of the aromatic ring	-27.3	-26.4
C=CCC1NC(=O)C1c1ccc(Cl)cc1 + Br (hydrogen bromide) = CC(Br)CC1NC(=O)C1c1ccc(Cl)cc1	addition of hydrogen bromide to the C=C bond	-19.6	-8.0
C=CCC1NC(=O)C1c1ccc(Cl)cc1 + ClCl (chlorine) = C=CCC1NC(=O)C1c1ccc(Cl)cc1Cl + Cl (hydrogen chloride)	chlorination of the aromatic ring	-30.2	-29.3
C=CCC1NC(=O)C1c1ccc(Cl)cc1 + C (methane) = C=C (ethylene) + CCC1NC(=O)C1c1ccc(Cl)cc1	exchange of groups with methane	5.1	4.2
C=CCC1NC(=O)C1c1ccc(Cl)cc1 + Cl (hydrogen chloride) = CC(Cl)CC1NC(=O)C1c1ccc(Cl)cc1	addition of hydrogen chloride to the C=C bond	-17.9	-6.6
C=CCC1NC(=O)C1c1ccc(Cl)cc1 + ClCl (chlorine) = C=CC(Cl)C1NC(=O)C1c1ccc(Cl)cc1 + Cl (hydrogen chloride)	chlorination of a saturated carbon	-30.2	-29.5
ClCCOC1CN1 + O (water) = OCCOC1CN1 + Cl (hydrogen chloride)	exchange of chlorine for hydroxyl	2.5	4.2
ClCCOC1CN1 + ClCl (chlorine) = ClCCOC1(Cl)CN1 + Cl (hydrogen chloride)	chlorination of a saturated carbon	-31.3	-30.6
ClCCOC1CN1 + C (methane) = CCOC1CN1 + CCl (chloromethane)	exchange of groups with methane	3.3	2.3
ClCCOC1CN1 + ClCl (chlorine) = ClCC(Cl)OC1CN1 + Cl (hydrogen chloride)	chlorination of a saturated carbon	-32.0	-31.1
ClCCOC1CN1 + C (methane) = CCCl (chloroethane) + COC1CN1	exchange of groups with methane	4.4	2.7
ClCCOC1CN1 = C=COC1CN1 + Cl (hydrogen chloride)	loss of hydrogen chloride	11.2	1.5
Cc1ccc2ccc(C3CC3)nc2c1 + ClCl (chlorine) = Cc1ccc2c(Cl)cc(C3CC3)nc2c1 + Cl (hydrogen chloride)	chlorination of the aromatic ring	-29.7	-29.2
Cc1ccc2ccc(C3CC3)nc2c1 + ClCl (chlorine) = ClCc1ccc2ccc(C3CC3)nc2c1 + Cl (hydrogen chloride)	chlorination of a saturated carbon	-27.1	-26.2
Cc1ccc2ccc(C3CC3)nc2c1 + [H][H] (hydrogen) = CCCc1ccc2ccc(C)cc2n1	opening of the three-membered ring with hydrogen	-34.0	-26.5
Cc1ccc2ccc(C3CC3)nc2c1 + O[N+](=O)[O-] (nitric acid) = Cc1ccc2cc([N+](=O)[O-])c(C3CC3)nc2c1 + O (water)	nitration of the aromatic ring with nitric acid	-25.9	-24.5
Cc1ccc2ccc(C3CC3)nc2c1 + [H][H] (hydrogen) = Cc1ccc2ccc(C(C)C)nc2c1	opening of the three-membered ring with hydrogen	-35.3	-27.5
Cc1ccc2ccc(C3CC3)nc2c1 + ClCl (chlorine) = Cc1cc(Cl)c2ccc(C3CC3)nc2c1 + Cl (hydrogen chloride)	chlorination of the aromatic ring	-29.6	-29.0
Cc1ccc2ccc(C3CC3)nc2c1 + ClCl (chlorine) = Cc1ccc2ccc(C3CC3Cl)nc2c1 + Cl (hydrogen chloride)	chlorination of a saturated carbon	-28.6	-28.0
Cc1ccc2ccc(C3CC3)nc2c1 + O[N+](=O)[O-] (nitric acid) = Cc1ccc2ccc(C3CC3)nc2c1[N+](=O)[O-] + O (water)	nitration of the aromatic ring with nitric acid	-26.1	-25.1
CC(C)(C)C1COC(=O)C1[SiH3] + ClCl (chlorine) = CC(C)(C)C1(Cl)COC(=O)C1[SiH3] + Cl (hydrogen chloride)	chlorination of a saturated carbon	-28.2	-26.8
CC(C)(C)C1COC(=O)C1[SiH3] + C (methane) = CC (ethane) + CC(C)C1COC(=O)C1[SiH3]	exchange of groups with methane	4.6	3.2
CC(C)(C)C1COC(=O)C1[SiH3] + ClCl (chlorine) = CC(C)(CCl)C1COC(=O)C1[SiH3] + Cl (hydrogen chloride)	chlorination of a saturated carbon	-28.6	-27.7
O=C(OCF)C(O)CO + ClCl (chlorine) = O=C(OCF)C(O)(Cl)CO + Cl (hydrogen chloride)	chlorination of a saturated carbon	-30.4	-29.5
O=C(OCF)C(O)CO = O=C(C=CO)OCF + O (water)	loss of water	-1.5	-12.1
O=C(OCF)C(O)CO + O (water) = O=C(O)C(O)CO + OCF	hydrolysis of the C(=O)-O bond	-0.3	-1.3
O=C(OCF)C(O)CO + C (methane) = CCO (ethanol) + O=C(CO)OCF	exchange of groups with methane	7.7	5.0
O=C(OCF)C(O)CO + ClCl (chlorine) = O=C(OCF)C(O)C(O)Cl + Cl (hydrogen chloride)	chlorination of a saturated carbon	-31.2	-30.4
O=C(OCF)C(O)CO = C=C(O)C(=O)OCF + O (water)	loss of water	4.7	-6.2
O=C(OCF)C(O)CO = O=CC(O)C(=O)OCF + [H][H] (hydrogen)	loss of hydrogen from the alcohol	23.0	14.0
O=C(OCF)C(O)CO = O=C(CO)C(=O)OCF + [H][H] (hydrogen)	loss of hydrogen from the alcohol	23.9	14.8
C=CCC(=O)COO + C=CC=C (1,3-butadiene) = O=C(COO)CC1CC=CCC1	Diels-Alder reaction with 1,3-butadiene	-40.5	-25.4
C=CCC(=O)COO + O (water) = CC(O)CC(=O)COO	addition of water to the C=C bond	-14.9	-3.2
C=CCC(=O)COO + O (water) = O=C(CCCO)COO	addition of water to the C=C bond	-9.7	1.7
C=CCC(=O)COO + C#N (hydrogen cyanide) = C=CCC(O)(C#N)COO	addition of hydrogen cyanide to the carbonyl group	-11.8	-0.4
C=CCC(=O)COO + ClCl (chlorine) = C=CC(Cl)C(=O)COO + Cl (hydrogen chloride)	chlorination of a saturated carbon	-26.7	-25.8
C=CCC(=O)COO + NO (hydroxylamine) = C=CCC(COO)=NO + O (water)	oxime formation	-10.6	-8.9
C=CCC(=O)COO + C (methane) = C=CCC (1-butene) + O=CCOO	exchange of groups with methane	9.9	8.0
C=CCC(=O)COO + CN (methylamine) = C=CCC(COO)=NC + O (water)	imine formation with methylamine	-2.6	-1.0
CSc1ncccc1Br + OO (hydrogen peroxide) = CS(=O)c1ncccc1Br + O (water)	oxidation of the sulfur atom with hydrogen peroxide	-42.6	-41.2
CSc1ncccc1Br + O[N+](=O)[O-] (nitric acid) = CSc1nc([N+](=O)[O-])ccc1Br + O (water)	nitration of the aromatic ring with nitric acid	-28.5	-27.2
CSc1ncccc1Br + ClCl (chlorine) = CSc1ncc(Cl)cc1Br + Cl (hydrogen chloride)	chlorination of the aromatic ring	-27.7	-27.3
CSc1ncccc1Br + Cl (hydrogen chloride) = CSc1ncccc1Cl + Br (hydrogen bromide)	exchange of bromine for chlorine	1.2	1.2
CSc1ncccc1Br + ClCl (chlorine) = CSc1nc(Cl)ccc1Br + Cl (hydrogen chloride)	chlorination of the aromatic ring	-30.3	-29.8
CSc1ncccc1Br + ClCl (chlorine) = ClCSc1ncccc1Br + Cl (hydrogen chloride)	chlorination of a saturated carbon	-25.7	-25.0
CSc1ncccc1Br + O[N+](=O)[O-] (nitric acid) = CSc1ncc([N+](=O)[O-])cc1Br + O (water)	nitration of the aromatic ring with nitric acid	-28.0	-26.6
NC(=O)C1CCN(C=O)CC1 + C (methane) = CC1CCN(C=O)CC1 + NC=O (formamide)	exchange of groups with methane	7.1	5.2
NC(=O)C1CCN(C=O)CC1 + ClCl (chlorine) = NC(=O)C1CCN(C=O)C(Cl)C1 + Cl (hydrogen chloride)	chlorination of a saturated carbon	-33.0	-32.2
NC(=O)C1CCN(C=O)CC1 + O (water) = N (ammonia) + O=CN1CCC(C(=O)O)CC1	hydrolysis of the C(=O)-N bond	0.6	1.2
NC(=O)C1CCN(C=O)CC1 + OO (hydrogen peroxide) = NC(=O)C1CCN(C(=O)O)CC1 + O (water)	oxidation of the C(=O)-H group with hydrogen peroxide	-81.9	-80.3
NC(=O)C1CCN(C=O)CC1 + ClCl (chlorine) = NC(=O)C1CCN(C=O)CC1Cl + Cl (hydrogen chloride)	chlorination of a saturated carbon	-31.1	-30.1
C=Cc1c(OP(C)C)c([N+](=O)[O-])cc(C(F)(F)F)c1N(O)C#N + Cl (hydrogen chloride) = CP(C)Oc1c([N+](=O)[O-])cc(C(F)(F)F)c(N(O)C#N)c1CCCl	addition of hydrogen chloride to the C=C bond	-14.0	-3.0
C=Cc1c(OP(C)C)c([N+](=O)[O-])cc(C(F)(F)F)c1N(O)C#N + BrBr (bromine) = CP(C)Oc1c([N+](=O)[O-])cc(C(F)(F)F)c(N(O)C#N)c1C(Br)CBr	addition of bromine to the C=C bond	-23.1	-11.0
C=Cc1c(OP(C)C)c([N+](=O)[O-])cc(C(F)(F)F)c1N(O)C#N + 3 [H][H] (hydrogen) = C=Cc1c(OP(C)C)c(N)cc(C(F)(F)F)c1N(O)C#N + 2 O (water)	reduction of the nitro group with hydrogen	-117.3	-114.2
C=Cc1c(OP(C)C)c([N+](=O)[O-])cc(C(F)(F)F)c1N(O)C#N + O (water) = CP(C)Oc1c([N+](=O)[O-])cc(C(F)(F)F)c(N(O)C#N)c1CCO	addition of water to the C=C bond	-11.6	0.1
C=Cc1c(OP(C)C)c([N+](=O)[O-])cc(C(F)(F)F)c1N(O)C#N + C (methane) = C=Cc1c(OP(C)C)c([N+](=O)[O-])cc(C)c1N(O)C#N + FC(F)F (fluoroform)	exchange of groups with methane	2.3	-0.5
C=Cc1c(OP(C)C)c([N+](=O)[O-])cc(C(F)(F)F)c1N(O)C#N + ClCl (chlorine) = C=Cc1c(OP(C)CCl)c([N+](=O)[O-])cc(C(F)(F)F)c1N(O)C#N + Cl (hydrogen chloride)	chlorination of a saturated carbon	-24.4	-23.4
C=Cc1c(OP(C)C)c([N+](=O)[O-])cc(C(F)(F)F)c1N(O)C#N + Br (hydrogen bromide) = CC(Br)c1c(OP(C)C)c([N+](=O)[O-])cc(C(F)(F)F)c1N(O)C#N	addition of hydrogen bromide to the C=C bond	-15.1	-3.6
C=Cc1c(OP(C)C)c([N+](=O)[O-])cc(C(F)(F)F)c1N(O)C#N + C=CC=C (1,3-butadiene) = CP(C)Oc1c([N+](=O)[O-])cc(C(F)(F)F)c(N(O)C#N)c1C1CC=CCC1	Diels-Alder reaction with 1,3-butadiene	-38.8	-23.1
CCC=NCC=O + C (methane) = CC (ethane) + CC=NCC=O	exchange of groups with methane	2.6	1.8
CCC=NCC=O + O (water) = CCC=NCC(O)O	hydration of the carbonyl group	-10.3	1.7
CCC=NCC=O + [H][H] (hydrogen) = CCC=NCCO	hydrogenation of the C=O bond	-19.9	-10.6
CCC=NCC=O + CO (methanol) = CCC=NCC(O)OC	addition of methanol to the carbonyl group	-12.9	0.1
CCC=NCC=O + C (methane) = CC=O (acetaldehyde) + CCC=NC	exchange of groups with methane	2.6	0.7
CCC=NCC=O + ClCl (chlorine) = O=CCN=CCCCl + Cl (hydrogen chloride)	chlorination of a saturated carbon	-28.1	-27.7
CCC=NCC=O + OO (hydrogen peroxide) = CCC=NCC(=O)O + O (water)	oxidation of the C(=O)-H group with hydrogen peroxide	-88.3	-86.4
CCC=NCC=O + NO (hydroxylamine) = CCC=NCC=NO + O (water)	oxime formation	-13.4	-11.6
C=COC(=O)CF + C (methane) = C=COC=O + CCF	exchange of groups with methane	3.7	2.0
C=COC(=O)CF + O (water) = CC(O)OC(=O)CF	addition of water to the C=C bond	-20.7	-8.9
C=COC(=O)CF + Cl (hydrogen chloride) = O=C(CF)OCCCl	addition of hydrogen chloride to the C=C bond	-13.7	-2.9
C=COC(=O)CF + ClCl (chlorine) = C=COC(=O)C(F)Cl + Cl (hydrogen chloride)	chlorination of a saturated carbon	-26.5	-25.8
C=COC(=O)CF + C (methane) = C=COC(C)=O (vinyl acetate) + CF (fluoromethane)	exchange of groups with methane	-0.3	-1.7
C=COC(=O)CF + Br (hydrogen bromide) = O=C(CF)OCCBr	addition of hydrogen bromide to the C=C bond	-15.9	-4.9
C=COC(=O)CF + BrBr (bromine) = O=C(CF)OC(Br)CBr	addition of bromine to the C=C bond	-27.0	-15.5
C=COC(=O)CF + [H][H] (hydrogen) = CCOC(=O)CF	hydrogenation of the C=C bond	-31.2	-22.6
CSc1cnoc1NC(=O)c1cc(C)cc2nncnc12 + ClCl (chlorine) = CSc1cnoc1NC(=O)c1cc(CCl)cc2nncnc12 + Cl (hydrogen chloride)	chlorination of a saturated carbon	-24.4	-24.0
CSc1cnoc1NC(=O)c1cc(C)cc2nncnc12 + ClCl (chlorine) = Cc1cc(C(=O)Nc2oncc2SCCl)c2ncnnc2c1 + Cl (hydrogen chloride)	chlorination of a saturated carbon	-27.2	-26.5
CSc1cnoc1NC(=O)c1cc(C)cc2nncnc12 + O (water) = CSc1cnoc1N + Cc1cc(C(=O)O)c2ncnnc2c1	hydrolysis of the C(=O)-N bond	-0.1	-2.9
CSc1cnoc1NC(=O)c1cc(C)cc2nncnc12 + ClCl (chlorine) = CSc1cnoc1NC(=O)c1c(Cl)c(C)cc2nncnc12 + Cl (hydrogen chloride)	chlorination of the aromatic ring	-23.4	-22.8
CSc1cnoc1NC(=O)c1cc(C)cc2nncnc12 + OO (hydrogen peroxide) = Cc1cc(C(=O)Nc2oncc2S(C)=O)c2ncnnc2c1 + O (water)	oxidation of the sulfur atom with hydrogen peroxide	-50.6	-48.9
CSc1cnoc1NC(=O)c1cc(C)cc2nncnc12 + O[N+](=O)[O-] (nitric acid) = CSc1cnoc1NC(=O)c1cc(C)c([N+](=O)[O-])c2nncnc12 + O (water)	nitration of the aromatic ring with nitric acid	-19.8	-19.4
CSc1cnoc1NC(=O)c1cc(C)cc2nncnc12 + ClCl (chlorine) = CSc1cnoc1NC(=O)c1cc(C)c(Cl)c2nncnc12 + Cl (hydrogen chloride)	chlorination of the aromatic ring	-25.5	-25.2
CSc1cnoc1NC(=O)c1cc(C)cc2nncnc12 + O[N+](=O)[O-] (nitric acid) = CSc1cnoc1NC(=O)c1cc(C)cc2nnc([N+](=O)[O-])nc12 + O (water)	nitration of the aromatic ring with nitric acid	-21.4	-19.9